Relaxed molecules, computed positions (Å). Atoms in no particular order

H1: at (-2.773, -1.268, -0.188)
O2: at (2.326, 0.657, -0.694)
O3: at (-0.605, 3.215, 1.413)
P4: at (-0.591, -0.859, -1.155)
C5: at (0.070, 2.068, 1.500)
H6: at (0.874, -2.617, -0.278)
H7: at (-0.656, 3.582, 2.305)
O8: at (0.486, 1.590, 2.520)
N9: at (1.710, 1.603, -0.247)
H10: at (-0.325, 1.905, -0.631)
H11: at (0.429, -2.881, -1.973)
O12: at (2.130, 2.738, -0.102)
C13: at (0.218, 1.381, 0.151)
H14: at (-1.578, -2.407, 0.470)
H15: at (0.199, -0.424, 1.067)
H16: at (1.654, -1.669, -1.561)
N17: at (-0.152, 0.039, 0.239)
H18: at (-2.224, -2.636, -1.163)
C19: at (-1.914, -1.891, -0.430)
C20: at (0.723, -2.128, -1.242)

Bonds of each atom but hydrogen, with their lengths:
O2: N9 1.214
O3: C5 1.334, H7 0.966
P4: N17 1.715, C19 1.828, C20 1.829
C5: O3 1.334, O8 1.201, C13 1.521
O8: C5 1.201
N9: O2 1.214, O12 1.219, C13 1.560
O12: N9 1.219
C13: C5 1.521, N9 1.560, H10 1.087, N17 1.395
N17: P4 1.715, C13 1.395, H15 1.012
C19: H1 1.088, P4 1.828, H14 1.090, H18 1.090
C20: P4 1.829, H6 1.091, H11 1.090, H16 1.086

Double bonds: O2=N9, C5=O8

SMILES: CP(C)N[C@@H](C(=O)O)[N+](=O)[O-]

Atoms in the order of the SMILES: C19, P4, C20, N17, C13, C5, O8, O3, N9, O2, O12


Cl1: at (-0.785, 4.301, -1.705)
H2: at (0.966, 3.690, -0.256)
H3: at (-0.285, -0.487, 2.192)
H4: at (1.629, -3.788, 0.153)
C5: at (-1.316, -0.532, -0.625)
S6: at (-0.472, 0.677, -1.689)
H7: at (-1.885, -1.169, -1.299)
O8: at (0.238, -2.370, -0.426)
H9: at (1.114, 2.929, -1.871)
C10: at (-0.383, -1.329, 0.198)
H11: at (-1.995, 0.027, 0.012)
C12: at (0.983, -2.288, 1.677)
C13: at (0.036, -1.230, 1.484)
C14: at (-0.255, 1.959, -0.497)
O15: at (-0.619, 1.892, 0.651)
C16: at (0.440, 3.184, -1.060)
C17: at (1.065, -2.938, 0.491)
H18: at (1.525, -2.528, 2.573)

Bonds of each atom but hydrogen, with their lengths:
Cl1: C16 1.779
C5: S6 1.818, H7 1.088, C10 1.478, H11 1.086
S6: C5 1.818, C14 1.764
O8: C10 1.363, C17 1.359
C10: C5 1.478, O8 1.363, C13 1.356
C12: C13 1.433, C17 1.355, H18 1.074
C13: H3 1.075, C10 1.356, C12 1.433
C14: S6 1.764, O15 1.206, C16 1.517
O15: C14 1.206
C16: Cl1 1.779, H2 1.086, H9 1.085, C14 1.517
C17: H4 1.075, O8 1.359, C12 1.355

Double bond: C14=O15
Aromatic bonds: O8:C10, O8:C17, C10:C13, C12:C13, C12:C17

SMILES: O=C(CCl)SCc1ccco1

Atoms in the order of the SMILES: O15, C14, C16, Cl1, S6, C5, C10, C13, C12, C17, O8


O1: at (-0.971, 1.164, 2.399)
H2: at (-0.081, -2.811, 2.282)
O3: at (0.873, 1.250, -1.469)
C4: at (0.268, -2.374, 0.246)
H5: at (-1.236, 0.596, -3.877)
N6: at (0.848, 0.326, 1.341)
H7: at (-1.111, 2.896, 0.621)
H8: at (-2.326, 1.863, -1.698)
H9: at (0.653, 2.948, 0.521)
H10: at (1.401, 0.289, -3.225)
H11: at (0.614, -0.602, 3.167)
O12: at (1.238, -2.024, -0.380)
H13: at (-1.100, -1.543, 1.635)
C14: at (-0.223, 2.306, 0.419)
C15: at (-0.081, -1.930, 1.638)
H16: at (1.903, -1.254, 2.145)
H17: at (1.339, 0.303, 0.461)
C18: at (-0.733, 0.901, -2.977)
C19: at (-0.290, 1.755, -0.959)
C20: at (-0.165, 1.215, 1.485)
C21: at (0.884, -0.873, 2.151)
O22: at (-0.639, -3.235, -0.251)
H23: at (-0.342, -3.461, -1.140)
C24: at (0.578, 0.732, -2.695)
C25: at (-1.302, 1.566, -1.841)

Bonds of each atom but hydrogen, with their lengths:
O1: C20 1.220
O3: C19 1.367, C24 1.363
C4: O12 1.206, C15 1.502, O22 1.346
N6: H17 1.008, C20 1.355, C21 1.447
O12: C4 1.206
C14: H7 1.085, H9 1.091, C19 1.486, C20 1.526
C15: H2 1.091, C4 1.502, H13 1.090, C21 1.520
C18: H5 1.075, C24 1.352, C25 1.434
C19: O3 1.367, C14 1.486, C25 1.356
C20: O1 1.220, N6 1.355, C14 1.526
C21: N6 1.447, H11 1.086, C15 1.520, H16 1.088
O22: C4 1.346, H23 0.964
C24: O3 1.363, H10 1.074, C18 1.352
C25: H8 1.076, C18 1.434, C19 1.356

Double bonds: O1=C20, C4=O12
Aromatic bonds: O3:C19, O3:C24, C18:C24, C18:C25, C19:C25

SMILES: O=C(O)CCNC(=O)Cc1ccco1

Atoms in the order of the SMILES: O12, C4, O22, C15, C21, N6, C20, O1, C14, C19, C25, C18, C24, O3


H1: at (-2.446, 1.996, 1.989)
O2: at (-1.905, -0.177, 1.171)
Si3: at (-0.247, -1.727, -0.288)
H4: at (1.732, -2.038, 1.220)
H5: at (0.238, -2.624, 1.954)
C6: at (0.795, -2.556, 1.019)
H7: at (0.864, 2.778, -0.493)
H8: at (-1.200, 3.293, 1.900)
H9: at (0.079, -0.874, -2.581)
S10: at (-1.799, 2.499, -0.247)
C11: at (-0.476, 1.303, 0.056)
H12: at (0.879, -2.426, -2.355)
C13: at (-2.120, 2.896, 1.476)
C14: at (-0.924, -0.064, 0.437)
H15: at (3.292, 2.555, -0.571)
C16: at (2.003, 1.010, 0.064)
H17: at (1.943, 0.009, 0.469)
C18: at (0.679, -1.462, -1.885)
H19: at (-2.402, -2.266, -1.373)
H20: at (1.041, -3.571, 0.702)
H21: at (1.631, -0.951, -1.751)
H22: at (-2.384, -2.792, 0.309)
C23: at (3.204, 1.549, -0.183)
O24: at (-1.153, 3.701, -0.828)
H25: at (-2.898, 3.656, 1.473)
H26: at (-1.530, -3.733, -0.925)
C27: at (-1.787, -2.724, -0.599)
H28: at (4.116, 0.999, -0.002)
C29: at (0.774, 1.745, -0.161)

Bonds of each atom but hydrogen, with their lengths:
O2: C14 1.230
Si3: C6 1.866, C14 1.936, C18 1.865, C27 1.861
C6: Si3 1.866, H4 1.089, H5 1.090, H20 1.091
S10: C11 1.809, C13 1.797, O24 1.483
C11: S10 1.809, C14 1.488, C29 1.343
C13: H1 1.086, H8 1.088, S10 1.797, H25 1.088
C14: O2 1.230, Si3 1.936, C11 1.488
C16: H17 1.081, C23 1.339, C29 1.450
C18: Si3 1.865, H9 1.091, H12 1.091, H21 1.089
C23: H15 1.082, C16 1.339, H28 1.080
O24: S10 1.483
C27: Si3 1.861, H19 1.090, H22 1.089, H26 1.091
C29: H7 1.089, C11 1.343, C16 1.450

Double bonds: O2=C14, S10=O24, C11=C29, C16=C23

SMILES: C=C/C=C(\C(=O)[Si](C)(C)C)[S@@](C)=O

Atoms in the order of the SMILES: C23, C16, C29, C11, C14, O2, Si3, C6, C27, C18, S10, C13, O24